**Computed enthalpies of homolysis (gas phase, 298.15 K, machine-learned potential, ±3 kJ/mol)**

COP(=O)(OC)c1cccc(CN(C)C)c1

bond: radicals formed, enthalpy of homolysis (kJ/mol)
C-N: [CH2]c1cccc(P(=O)(OC)OC)c1 + C[N]C, 285
C-N: C[N]Cc1cccc(P(=O)(OC)OC)c1 + methyl radical ([CH3]), 332
C-H: COP(=O)(OC)c1cccc([CH]N(C)C)c1 + hydrogen atom ([H]), 352
C-O: methyl radical ([CH3]) + COP([O])(=O)c1cccc(CN(C)C)c1, 378
C-H: [CH2]N(C)Cc1cccc(P(=O)(OC)OC)c1 + hydrogen atom ([H]), 388
C-C: COP(=O)(OC)c1c[c]ccc1 + [CH2]N(C)C, 400
C-H: [CH2]OP(=O)(OC)c1cccc(CN(C)C)c1 + hydrogen atom ([H]), 415
C-P: CO[P](=O)OC + CN(C)Cc1c[c]ccc1, 433
O-P: methoxy radical (C[O]) + CO[P](=O)c1cccc(CN(C)C)c1, 457
C-H: COP(=O)(OC)c1c[c]cc(CN(C)C)c1 + hydrogen atom ([H]), 471
C-H: COP(=O)(OC)c1cc[c]c(CN(C)C)c1 + hydrogen atom ([H]), 472
C-H: COP(=O)(OC)c1[c]c(CN(C)C)ccc1 + hydrogen atom ([H]), 474
C-H: COP(=O)(OC)c1[c]ccc(CN(C)C)c1 + hydrogen atom ([H]), 474

COc1cccc(CCC(C)=O)c1

C-O: methyl radical ([CH3]) + CC(=O)CCc1cccc([O])c1, 272
C-C: [CH2]c1cccc(OC)c1 + [CH2]C(C)=O, 305
C-C: [CH2]Cc1cccc(OC)c1 + acetyl radical (C[C]=O), 355
C-C: COc1cccc(CC[C]=O)c1 + methyl radical ([CH3]), 356
C-H: COc1cccc([CH]CC(C)=O)c1 + hydrogen atom ([H]), 367
C-H: COc1cccc(C[CH]C(C)=O)c1 + hydrogen atom ([H]), 384
C-H: [CH2]C(=O)CCc1cccc(OC)c1 + hydrogen atom ([H]), 404
C-H: [CH2]Oc1cccc(CCC(C)=O)c1 + hydrogen atom ([H]), 408
C-O: methoxy radical (C[O]) + CC(=O)CCc1c[c]ccc1, 427
C-C: COc1c[c]ccc1 + [CH2]CC(C)=O, 433
C-H: COc1c[c]cc(CCC(C)=O)c1 + hydrogen atom ([H]), 470
C-H: COc1[c]c(CCC(C)=O)ccc1 + hydrogen atom ([H]), 473
C-H: COc1cc[c]c(CCC(C)=O)c1 + hydrogen atom ([H]), 474
C-H: COc1[c]ccc(CCC(C)=O)c1 + hydrogen atom ([H]), 474

COc1cccc(Cc2ccc(C#N)cc2)c1

C-O: methyl radical ([CH3]) + N#Cc1ccc(Cc2cccc([O])c2)cc1, 274
C-H: COc1cccc([CH]c2ccc(C#N)cc2)c1 + hydrogen atom ([H]), 348
C-C: COc1c[c]ccc1 + [CH2]c1ccc(C#N)cc1, 377
C-C: [CH2]c1cccc(OC)c1 + N#Cc1cc[c]cc1, 383
C-H: [CH2]Oc1cccc(Cc2ccc(C#N)cc2)c1 + hydrogen atom ([H]), 409
C-O: methoxy radical (C[O]) + N#Cc1ccc(Cc2c[c]ccc2)cc1, 428
C-H: COc1c[c]cc(Cc2ccc(C#N)cc2)c1 + hydrogen atom ([H]), 471
C-H: COc1[c]c(Cc2ccc(C#N)cc2)ccc1 + hydrogen atom ([H]), 472
C-H: COc1[c]ccc(Cc2ccc(C#N)cc2)c1 + hydrogen atom ([H]), 473
C-H: COc1cccc(Cc2[c]cc(C#N)cc2)c1 + hydrogen atom ([H]), 473
C-H: COc1cc[c]c(Cc2ccc(C#N)cc2)c1 + hydrogen atom ([H]), 476
C-H: COc1cccc(Cc2c[c]c(C#N)cc2)c1 + hydrogen atom ([H]), 478
C-C: COc1cccc(Cc2cc[c]cc2)c1 + [C]#N, 562